Computed electron affinities of radicals (isolated molecules, 298.15 K, ±1.9 kJ/mol)

radical: anion; electron affinity (kJ/mol)
c1nc2c(o1)[N]CCC2: c1nc2c(o1)[N-]CCC2; 133
C#CC(C)COC([CH2])=O: C#CC(C)COC([CH2-])=O; 189
O=S(=O)([CH]F)NCS: O=S(=O)([CH-]F)NCS; 220
[O]Cc1ccc(Cl)s1: [O-]Cc1ccc(Cl)s1; 243
O=S(=O)(CF)NC[S]: O=S(=O)(CF)NC[S-]; 293
[C]#CC(C)COC(C)=O: [C-]#CC(C)COC(C)=O; 299
[C]#CC=CCC1CO1: [C-]#CC=CCC1CO1; 314
O=S(=O)(CF)[N]CS: O=S(=O)(CF)[N-]CS; 342
[O]P(=O)(O)CC1CC1: O=P([O-])(O)CC1CC1; 405